**Isomers, calculated (isolated molecules, 298.15 K)**

**C15H22ClN3O2S (±1.3 kJ/mol)**

{"isomer": "CO[C@]1([C@@H](Cl)Cc2cccc(NC(C)=O)c2)CSN(CN)C1", "enthalpy_above_the_lowest_of_these_kj_per_mol": 4.7}
{"isomer": "CO[C@]1([C@H](Cl)Cc2cccc(NC(C)=O)c2)CSN(CN)C1", "enthalpy_above_the_lowest_of_these_kj_per_mol": 0.0}

**C10H15N5O3 (±1.2 kJ/mol)**

{"isomer": "CO[C@H]1N(C)C[C@@]1(NC(C)=O)Oc1nccnn1", "enthalpy_above_the_lowest_of_these_kj_per_mol": 2.3}
{"isomer": "CO[C@H]1N(C)C[C@]1(NC(C)=O)Oc1nccnn1", "enthalpy_above_the_lowest_of_these_kj_per_mol": 0.0}

**C9H12O3 (±2 kJ/mol)**

{"isomer": "COOCc1ccc(OC)cc1", "enthalpy_above_the_lowest_of_these_kj_per_mol": 348.2}
{"isomer": "C#C[C@H]1CCC[C@H](C(=O)OC)O1", "enthalpy_above_the_lowest_of_these_kj_per_mol": 203.0}
{"isomer": "C#C[C@H]1CCC[C@H](OC(C)=O)O1", "enthalpy_above_the_lowest_of_these_kj_per_mol": 162.5}
{"isomer": "CC(=O)[C@H]1CC[C@H]([C@H]2CO2)C1=O", "enthalpy_above_the_lowest_of_these_kj_per_mol": 126.0}
{"isomer": "COc1ccc(COCO)cc1", "enthalpy_above_the_lowest_of_these_kj_per_mol": 101.5}
{"isomer": "OCCOCOc1ccccc1", "enthalpy_above_the_lowest_of_these_kj_per_mol": 96.7}
{"isomer": "O=C(O)[C@H]1CC[C@H](C2CC2)C1=O", "enthalpy_above_the_lowest_of_these_kj_per_mol": 36.7}
{"isomer": "CC(=O)[C@H]1CCC(=O)[C@H](C=O)C1", "enthalpy_above_the_lowest_of_these_kj_per_mol": 30.9}
{"isomer": "CC(=O)C[C@H]1CC[C@@H](C=O)C1=O", "enthalpy_above_the_lowest_of_these_kj_per_mol": 25.3}
{"isomer": "C=CC[C@H]1CC[C@H](C(=O)O)C1=O", "enthalpy_above_the_lowest_of_these_kj_per_mol": 8.6}
{"isomer": "CC(=O)[C@H]1CC[C@H](C(C)=O)C1=O", "enthalpy_above_the_lowest_of_these_kj_per_mol": 2.2}
{"isomer": "C=C[C@H]1CC[C@H](CC(=O)O)C1=O", "enthalpy_above_the_lowest_of_these_kj_per_mol": 0.0}

**C11H11FS2 (±1 kJ/mol)**

{"isomer": "C=C[C@H](S)S/C=C\\c1ccc(F)cc1", "enthalpy_above_the_lowest_of_these_kj_per_mol": 1.9}
{"isomer": "C=C[C@H](S)S/C=C/c1ccc(F)cc1", "enthalpy_above_the_lowest_of_these_kj_per_mol": 0.0}

**C9H16O2 (±0.9 kJ/mol)**

{"isomer": "C=C(COC)CO/C=C\\CC", "enthalpy_above_the_lowest_of_these_kj_per_mol": 1.8}
{"isomer": "C=C(COC)CO/C=C/CC", "enthalpy_above_the_lowest_of_these_kj_per_mol": 0.0}

**C9H16O3S (±2 kJ/mol)**

{"isomer": "CC(C)(C)CC(=S)OCCC(=O)O", "enthalpy_above_the_lowest_of_these_kj_per_mol": 19.4}
{"isomer": "CC(=O)OCC(=O)SCC(C)(C)C", "enthalpy_above_the_lowest_of_these_kj_per_mol": 0.0}

**C11H21N3OS2 (±1.1 kJ/mol)**

{"isomer": "N[C@H]1CC[C@H](S)[C@@H]2SC[C@H](NO)[C@H]3NCC[C@]123", "enthalpy_above_the_lowest_of_these_kj_per_mol": 75.2}
{"isomer": "N[C@H]1CC[C@H](S)[C@@H]2SC[C@H](NO)[C@@H]3NCC[C@@]132", "enthalpy_above_the_lowest_of_these_kj_per_mol": 28.2}
{"isomer": "N[C@H]1CC[C@@H](S)[C@H]2SC[C@H](NO)[C@H]3NCC[C@]132", "enthalpy_above_the_lowest_of_these_kj_per_mol": 3.8}
{"isomer": "N[C@H]1CC[C@H](S)[C@H]2SC[C@H](NO)[C@H]3NCC[C@]132", "enthalpy_above_the_lowest_of_these_kj_per_mol": 0.0}

**C5H8ClNOS (±1.7 kJ/mol)**

{"isomer": "CS[C@H]1CC(=O)N(Cl)C1", "enthalpy_above_the_lowest_of_these_kj_per_mol": 85.0}
{"isomer": "CSN1C[C@H](Cl)CC1=O", "enthalpy_above_the_lowest_of_these_kj_per_mol": 0.0}